# Calculated reaction energies (isolated molecules, 298.15 K, from a machine-learned potential, ±3 kJ/mol)

reaction,reaction enthalpy (kJ/mol)
CNC(=O)C(N)N(C)C + ClCl = CNC(=O)C(N)(Cl)N(C)C + Cl,-133
CNC(=O)C(N)N(C)C + ClCl = CN(C)C(N)C(=O)NCCl + Cl,-126
CNC(=O)C(N)N(C)C + C = CC(N)N(C)C + CNC=O,47
CNC(=O)C(N)N(C)C + O = CN + CN(C)C(N)C(=O)O,46
CNC(=O)C(N)N(C)C + C = CN(C)CN + CNC(C)=O,32
CNC(=O)C(N)NC(C)=O + O = CC(=O)O + CNC(=O)C(N)N,31
CNC(=O)C(N)NC(C)=O + ClCl = CC(=O)NC(N)C(=O)NCCl + Cl,-123
CNC(=O)C(N)NC(C)=O + ClCl = CNC(=O)C(N)NC(=O)CCl + Cl,-109
CNC(=O)C(N)NC(C)=O + O = CC(=O)NC(N)C(=O)O + CN,42
CNC(=O)C(N)O + C = CC(N)O + CNC=O,46
CNC(=O)C(N)O = CNC(=O)C(N)=O + [H][H],7
CNC(=O)C(N)O + ClCl = CNC(=O)C(N)(O)Cl + Cl,-135
CNC(=O)C(N)O + O = CN + NC(O)C(=O)O,45
CNC(=O)C(N)O + C = CNC(C)=O + NCO,40
CNC(=O)C(N)O + ClCl = NC(O)C(=O)NCCl + Cl,-122
CNC(=O)C(N)OC(C)=O + C = CC(=O)OC(C)N + CNC=O,30
CNC(=O)C(N)OC(C)=O + O = CC(=O)O + CNC(=O)C(N)O,0
CNC(=O)C(N)OC(C)=O + ClCl = CNC(=O)C(N)(Cl)OC(C)=O + Cl,-113
CNC(=O)C(N)OC(C)=O + O = CC(=O)OC(N)C(=O)O + CN,45
CNC(=O)C(N)OC(C)=O + ClCl = CC(=O)OC(N)C(=O)NCCl + Cl,-116
CNC(=O)C(N)S + C = CNC(C)=O + NCS,23
CNC(=O)C(N)S + C = CC(N)S + CNC=O,35
CNC(=O)C(N)S + O = CN + NC(S)C(=O)O,38
CNC(=O)C(N)S + ClCl = CNC(=O)C(N)(S)Cl + Cl,-127
CNC(=O)C(N)S + ClCl = NC(S)C(=O)NCCl + Cl,-123
CNC(=O)C(N)S(C)(=O)=O + ClCl = CNC(=O)C(N)S(=O)(=O)CCl + Cl,-96
CNC(=O)C(N)S(C)(=O)=O + O = CN + CS(=O)(=O)C(N)C(=O)O,48
CNC(=O)C(N)S(C)(=O)=O + C = CNC(C)=O + CS(=O)(=O)CN,26
CNC(=O)C(N)S(C)(=O)=O + ClCl = CS(=O)(=O)C(N)C(=O)NCCl + Cl,-120
CNC(=O)C(N)S(C)(=O)=O + C = CC(N)S(C)(=O)=O + CNC=O,35
CNC(=O)C(N)S(C)=O + C = CNC(C)=O + CS(=O)CN,39
CNC(=O)C(N)S(C)=O + ClCl = CS(=O)C(N)C(=O)NCCl + Cl,-125
CNC(=O)C(N)S(C)=O + C = CC(N)S(C)=O + CNC=O,49
CNC(=O)C(N)S(C)=O + O = CN + CS(=O)C(N)C(=O)O,40
CNC(=O)C(N)S(C)=O + ClCl = CNC(=O)C(N)(Cl)S(C)=O + Cl,-122
CNC(=O)C(N)SC + ClCl = CNC(=O)C(N)(Cl)SC + Cl,-121
CNC(=O)C(N)SC + O = CN + CSC(N)C(=O)O,37
CNC(=O)C(N)SC + ClCl = CNC(=O)C(N)SCCl + Cl,-112
CNC(=O)C(N)SC + OO = CNC(=O)C(N)S(C)=O + O,-234
CNC(=O)C(N)SC + C = CNC=O + CSC(C)N,38
CNC(=O)C(N)SC + C = CNC(C)=O + CSCN,26